## Enthalpies of isomers, computed (gas phase, 298.15 K)

### C11H24N2SSi (±1 kJ/mol)

{"isomer": "C[Si](C)(C)[C@@H]1CC[C@@H](CN)[C@H]2SCN[C@H]21", "relative_enthalpy_kj_per_mol": 2.8}
{"isomer": "C[Si](C)(C)[C@@H]1CC[C@@H](CN)[C@@H]2SCN[C@@H]21", "relative_enthalpy_kj_per_mol": 0.0}
{"isomer": "C[Si](C)(C)[C@@H]1CC[C@@H](CN)[C@@H]2SCN[C@H]21", "relative_enthalpy_kj_per_mol": 0.2}
{"isomer": "C[Si](C)(C)[C@@H]1CC[C@@H](CN)[C@H]2SCN[C@@H]21", "relative_enthalpy_kj_per_mol": 33.9}

### C9H17N (±0.8 kJ/mol)

{"isomer": "CC(C)/C=C\\C=C\\N(C)C", "relative_enthalpy_kj_per_mol": 3.4}
{"isomer": "CC(C)/C=C/C=C/N(C)C", "relative_enthalpy_kj_per_mol": 0.0}
{"isomer": "CC(C)/C=C/C=C\\N(C)C", "relative_enthalpy_kj_per_mol": 19.0}
{"isomer": "CC(C)/C=C\\C=C/N(C)C", "relative_enthalpy_kj_per_mol": 24.1}

### C11H13F2NO (±1 kJ/mol)

{"isomer": "C/N=C(/CC(F)F)c1ccc(OC)cc1", "relative_enthalpy_kj_per_mol": 0.0}
{"isomer": "C/N=C(\\CC(F)F)c1ccc(OC)cc1", "relative_enthalpy_kj_per_mol": 0.6}

### C9H18N2O2 (±2 kJ/mol)

{"isomer": "CC(=O)OC1CCN(N(C)C)CC1", "relative_enthalpy_kj_per_mol": 0.0}
{"isomer": "COC(=O)C1CCN(N(C)C)CC1", "relative_enthalpy_kj_per_mol": 22.0}